Isomers of C9H15B2N7O4, computed (gas phase, 298.15 K, machine-learned potential, ±0.014 eV)

isomer	relative enthalpy (eV)
C[C@](OB(O)c1cnn[nH]1)(B(O)O)[C@@H]1CNCc2[nH]nnc21	0.000
C[C@](OB(O)c1cnn[nH]1)(B(O)O)[C@H]1CNCc2[nH]nnc21	0.170